**Computed tautomers (gas phase, 298.15 K, ±2 kJ/mol)**

tautomer A: tautomer B | ΔH (A to B) (kJ/mol) | ΔG (A to B) (kJ/mol)
CC(=O)c1ccc(CN)c(C#N)c1: C=C(O)c1ccc(CN)c(C#N)c1 | 49 | 51
CC(=O)c1ccc(CO)c(C(C)(C)C)c1: C=C(O)c1ccc(CO)c(C(C)(C)C)c1 | 52 | 54
CC(=O)c1ccc(N)cc1C(C)C: C=C(O)C1C=CC(N)=CC1=C(C)C | 167 | 162
CC(=O)c1ccc(N)cc1C(C)C: CC(=O)C1C=CC(=N)CC1=C(C)C | 128 | 122
CC(=O)c1ccc(N)cc1C(C)C: C=C(O)C1=CCC(=N)CC1=C(C)C | 173 | 171
CC(=O)c1ccc(N)cc1C(C)C: CC(=O)C1=CCC(=N)CC1=C(C)C | 126 | 121
CC(=O)c1ccc(N)cc1Cl: C=C(O)c1ccc(N)cc1Cl | 50 | 49
CC(=O)c1ccc(N)cc1Cl: CC(O)=C1C=CC(=N)C=C1Cl | 103 | 102
CC(=O)c1ccc(N)cc1Cl: CC(=O)C1=C(Cl)CC(=N)C=C1 | 109 | 107
CC(=O)c1ccc(N)cc1Cl: C=C(O)C1=CCC(=N)C=C1Cl | 167 | 166
CC(=O)c1ccc([N+](=O)[O-])c(C(F)(F)F)c1: C=C(O)c1ccc([N+](=O)[O-])c(C(F)(F)F)c1 | 46 | 48
CC(C)(C)c1cc(C=O)ccc1S: CC(C)(C)C1C=C(C=O)C=CC1=S | 92 | 94
CC(C)(C)c1cc(C=O)ccc1S: CC(C)(C)C1=CC(C=O)C=CC1=S | 117 | 117
CC(C)(C)c1cc(C=O)ccc1S: CC(C)(C)C1=CC(=CO)C=CC1=S | 89 | 91
CC(C)(C)c1ccc(C(=O)O)c(O)c1: CC(C)(C)C1=CC(=O)C(C(=O)O)C=C1 | 103 | 101
CC(C)(C)c1ccc(C(=O)O)c(O)c1: CC(C)(C)C1=CC=C(C(=O)O)C(=O)C1 | 89 | 86
CC(C)(C)c1ccc(CO)cc1O: CC(C)(C)C1C=CC(CO)=CC1=O | 69 | 68
CC(C)(C)c1ccc(S(C)(=O)=O)c(S)c1: CC(C)(C)C1=CC(=S)C(S(C)(=O)=O)C=C1 | 99 | 97
CC(C)(C)c1ccc(S(C)(=O)=O)cc1S: CC(C)(C)C1C=CC(S(C)(=O)=O)=CC1=S | 99 | 101
CC(C)c1ccc(C(C)(C)C)cc1C(N)=O: CC(C)c1ccc(C(C)(C)C)cc1C(=N)O | 49 | 50
CC(C)c1ccc(C=O)cc1F: CC(C)=C1C=CC(C=O)C=C1F | 133 | 128
CC(C)c1ccc(C=O)cc1F: CC(C)=c1ccc(=CO)cc1F | 119 | 115